Bonds broken and formed (calculated, gas phase, 298.15 K, bond dissociation enthalpies in kJ/mol, ±2 kJ/mol):

CN1CCC(Br)CC1=O + [H][H] -> Br + CN1CCCCC1=O; broken Br-C in CN1CCC(Br)CC1=O 296.5, H-H in [H][H] 435.4; formed Br-H in Br 364.7, C-H in CN1CCCCC1=O 414.2; ΔH 731.9 - 778.9 = -47.0 kJ/mol

FC(F)C12CCCCC1c1ncsc1CCC2 + Cl -> FC(F)C12CCCCC1c1nc(Cl)sc1CCC2 + [H][H]; broken C-H in FC(F)C12CCCCC1c1ncsc1CCC2 464.1, Cl-H in Cl 431.1; formed C-Cl in FC(F)C12CCCCC1c1nc(Cl)sc1CCC2 381.3, H-H in [H][H] 435.4; ΔH 895.2 - 816.7 = 78.5 kJ/mol